Bond strengths (computed, isolated molecules, 298.15 K, some bonds left out, from a machine-learned potential, ±2 kJ/mol)

CC(=O)CC(C)(C)C=O:

| bond | radicals formed | bond dissociation enthalpy (kJ/mol) |
| --- | --- | --- |
| C-H | [CH2]C(C)(C=O)CC(C)=O + [H] (hydrogen atom) | 427 |
| C-H | [CH2]C(=O)CC(C)(C)C=O + [H] (hydrogen atom) | 404 |
| C-H | CC(=O)[CH]C(C)(C)C=O + [H] (hydrogen atom) | 390 |
| C-H | CC(=O)CC(C)(C)[C]=O + [H] (hydrogen atom) | 375 |
| C-C | [CH3] (methyl radical) + CC(C)(C=O)C[C]=O | 356 |
| C-C | C[C]=O (acetyl radical) + [CH2]C(C)(C)C=O | 349 |
| C-C | C[C](C)CC(C)=O + [CH]=O (formyl radical) | 338 |
| C-C | C[C](C=O)CC(C)=O + [CH3] (methyl radical) | 318 |
| C-C | [CH2]C(C)=O + C[C](C)C=O | 295 |

Nc1c(O)nnc(C(O)Br)c1C[N+](=O)[O-]:

| bond | radicals formed | bond dissociation enthalpy (kJ/mol) |
| --- | --- | --- |
| C-O | Nc1[c]nnc(C(O)Br)c1C[N+](=O)[O-] + [OH] (hydroxyl radical) | 487 |
| C-N | [NH2] (amino radical) + O=[N+]([O-])Cc1[c]c(O)nnc1C(O)Br | 474 |
| O-H | Nc1c(O)nnc(C([O])Br)c1C[N+](=O)[O-] + [H] (hydrogen atom) | 464 |
| C-C | Nc1[c]c(C(O)Br)nnc1O + [CH2][N+](=O)[O-] | 441 |
| C-C | Nc1c(C[N+](=O)[O-])[c]nnc1O + O[CH]Br | 424 |
| N-H | [NH]c1c(O)nnc(C(O)Br)c1C[N+](=O)[O-] + [H] (hydrogen atom) | 412 |
| C-O | Nc1c(O)nnc([CH]Br)c1C[N+](=O)[O-] + [OH] (hydroxyl radical) | 388 |
| O-H | Nc1c([O])nnc(C(O)Br)c1C[N+](=O)[O-] + [H] (hydrogen atom) | 385 |
| C-H | Nc1c(O)nnc([C](O)Br)c1C[N+](=O)[O-] + [H] (hydrogen atom) | 381 |
| C-H | Nc1c(O)nnc(C(O)Br)c1[CH][N+](=O)[O-] + [H] (hydrogen atom) | 380 |
| C-Br | Nc1c(O)nnc([CH]O)c1C[N+](=O)[O-] + [Br] (bromine atom) | 235 |

CS(=O)(=O)C(CF)CCC(F)(F)F:

| bond | radicals formed | bond dissociation enthalpy (kJ/mol) |
| --- | --- | --- |
| C-F | CS(=O)(=O)C(CF)CC[C](F)F + [F] (fluorine atom) | 534 |
| C-F | [CH2]C(CCC(F)(F)F)S(C)(=O)=O + [F] (fluorine atom) | 463 |
| C-H | [CH2]S(=O)(=O)C(CF)CCC(F)(F)F + [H] (hydrogen atom) | 436 |
| C-H | CS(=O)(=O)C(CF)C[CH]C(F)(F)F + [H] (hydrogen atom) | 427 |
| C-C | [CH2]CC(CF)S(C)(=O)=O + F[C](F)F | 419 |
| C-H | CS(=O)(=O)C([CH]F)CCC(F)(F)F + [H] (hydrogen atom) | 412 |
| C-H | CS(=O)(=O)[C](CF)CCC(F)(F)F + [H] (hydrogen atom) | 412 |
| C-H | CS(=O)(=O)C([CH]CC(F)(F)F)CF + [H] (hydrogen atom) | 406 |
| C-C | CS(=O)(=O)[CH]CF + [CH2]CC(F)(F)F | 383 |
| C-C | [CH2]C(CF)S(C)(=O)=O + [CH2]C(F)(F)F | 379 |
| C-C | CS(=O)(=O)[CH]CCC(F)(F)F + [CH2]F | 377 |
| C-S | [CH3] (methyl radical) + O=[S](=O)C(CF)CCC(F)(F)F | 302 |
| C-S | C[S](=O)=O + FC[CH]CCC(F)(F)F | 293 |

CC(=O)Cc1ccc(CO)[nH]1:

| bond | radicals formed | bond dissociation enthalpy (kJ/mol) |
| --- | --- | --- |
| C-H | CC(=O)Cc1c[c]c(CO)[nH]1 + [H] (hydrogen atom) | 499 |
| C-H | CC(=O)Cc1[c]cc(CO)[nH]1 + [H] (hydrogen atom) | 498 |
| C-C | CC(=O)Cc1cc[c][nH]1 + [CH2]O | 450 |
| O-H | CC(=O)Cc1ccc(C[O])[nH]1 + [H] (hydrogen atom) | 442 |
| C-C | [CH2]C(C)=O + OCc1cc[c][nH]1 | 442 |
| C-H | [CH2]C(=O)Cc1ccc(CO)[nH]1 + [H] (hydrogen atom) | 402 |
| N-H | CC(=O)CC1=CC=C(CO)[N]1 + [H] (hydrogen atom) | 384 |
| C-C | [CH3] (methyl radical) + O=[C]Cc1ccc(CO)[nH]1 | 357 |
| C-H | CC(=O)Cc1ccc([CH]O)[nH]1 + [H] (hydrogen atom) | 350 |
| C-O | [CH2]c1ccc(CC(C)=O)[nH]1 + [OH] (hydroxyl radical) | 332 |
| C-H | CC(=O)[CH]c1ccc(CO)[nH]1 + [H] (hydrogen atom) | 315 |
| C-C | C[C]=O (acetyl radical) + [CH2]c1ccc(CO)[nH]1 | 290 |